**Acidities, calculated (isolated molecules, 298.15 K, from a machine-learned potential, ±2 kJ/mol)**

CSc1nccc(NC(C)=O)n1

{"ion_formed": "CSc1nccc([N-]C(C)=O)n1", "atom": "N", "deprotonation_enthalpy_kj_per_mol": 1426.7}
{"ion_formed": "[CH2-]C(=O)Nc1ccnc(SC)n1", "atom": "C", "deprotonation_enthalpy_kj_per_mol": 1491.4}

COC(=O)COP(=O)(O)OC

{"ion_formed": "COC(=O)COP(=O)([O-])OC", "atom": "O", "deprotonation_enthalpy_kj_per_mol": 1380.2}

C=CCCC(F)C=O

{"ion_formed": "C=CCC[C-](F)C=O", "atom": "C", "deprotonation_enthalpy_kj_per_mol": 1510.2}